**Geometry and vibrations (calculated, isolated molecules, Å, at the energy minimum)**

**C=CO[C@@H](/C=C/[C@H]1CO1)CF, C8H11FO2**

Vibrational wavenumbers, cm⁻¹: 36, 72, 94, 100, 126, 136, 195, 234, 273, 305, 339, 421, 479, 493, 610, 694, 714, 814, 836, 855, 860, 876, 950, 989, 991, 995, 1000, 1079, 1097, 1126, 1153, 1157, 1166, 1200, 1242, 1263, 1277, 1286, 1303, 1331, 1358, 1390, 1430, 1437, 1448, 1501, 1529, 1681, 1730, 3026, 3066, 3110, 3128, 3139, 3148, 3179, 3180, 3207, 3210, 3274
Zero-point energy: 112.0 kcal/mol
Entropy at 298.15 K (vibrations below 60 cm^-1 counted as 60): 448.2 J/(mol K)
Rotational constants (GHz): 1.686, 0.565, 0.460

22
C8H11FO2
O -1.026 -1.285 -3.122
C 1.300 -0.766 1.876
H 2.105 0.916 0.853
H 3.296 -0.315 1.553
C -0.503 0.763 -0.181
H 0.979 -1.901 -2.790
C -0.341 -0.293 -0.977
C 2.278 0.001 1.397
C -0.377 -0.200 -2.444
H 0.169 1.492 1.719
F -1.828 1.138 3.221
H -0.158 -1.273 -0.554
H -0.689 1.742 -0.611
O -0.040 -0.550 1.817
H -2.334 1.777 1.387
H -0.603 0.777 -2.858
C -1.872 0.911 1.860
C 0.384 -1.137 -3.274
H 1.499 -1.694 2.391
H 0.710 -0.827 -4.259
H -2.473 0.021 1.677
C -0.476 0.702 1.319

**C=CO[C@@H](/C=C/[C@@H]1CO1)CN, C8H13NO2**

Vibrational wavenumbers, cm⁻¹: 40, 68, 91, 104, 129, 155, 185, 229, 246, 261, 312, 361, 453, 482, 552, 615, 704, 724, 801, 811, 830, 835, 880, 901, 933, 981, 989, 992, 997, 1045, 1081, 1099, 1122, 1124, 1163, 1176, 1214, 1244, 1274, 1298, 1305, 1327, 1355, 1381, 1393, 1402, 1430, 1447, 1485, 1524, 1668, 1679, 1727, 3001, 3055, 3105, 3110, 3132, 3163, 3175, 3178, 3202, 3210, 3274, 3503, 3589
Zero-point energy: 127.7 kcal/mol
Entropy at 298.15 K (vibrations below 60 cm^-1 counted as 60): 454.1 J/(mol K)
Rotational constants (GHz): 1.684, 0.618, 0.494

24
C8H13NO2
H 0.490 -0.716 1.577
H 2.790 1.816 -1.661
H -3.060 -3.044 1.732
C -0.724 1.697 -1.442
H -0.940 1.963 -2.467
H 0.832 1.538 0.549
H 2.501 -0.471 -0.990
H -2.573 -1.270 1.857
C 0.240 -0.512 0.542
C 2.420 0.365 -0.295
H -1.346 1.790 0.590
C -2.305 -2.283 1.585
C -0.611 -1.319 -0.088
H 3.194 2.246 -0.148
H -2.386 2.664 -0.668
N 3.205 1.476 -0.804
O -0.979 -2.670 1.951
H -0.868 -1.140 -1.125
C -1.262 -2.472 0.569
C -1.518 2.068 -0.438
C 0.933 0.654 -0.092
H 2.841 0.036 0.655
O 0.421 0.972 -1.382
H -1.296 -3.390 -0.008

**C=CO[C@@H](/C=C/[C@H]1CO1)CN, C8H13NO2**

Vibrational wavenumbers, cm⁻¹: 38, 74, 94, 102, 128, 140, 193, 230, 245, 292, 313, 344, 418, 483, 489, 606, 687, 713, 808, 833, 836, 858, 870, 873, 953, 978, 988, 992, 998, 1064, 1092, 1098, 1145, 1156, 1166, 1199, 1211, 1242, 1263, 1277, 1287, 1320, 1353, 1358, 1391, 1433, 1438, 1447, 1504, 1528, 1654, 1681, 1731, 3001, 3031, 3085, 3109, 3137, 3142, 3178, 3180, 3203, 3205, 3275, 3512, 3598
Zero-point energy: 127.6 kcal/mol
Entropy at 298.15 K (vibrations below 60 cm^-1 counted as 60): 454.8 J/(mol K)
Rotational constants (GHz): 1.728, 0.575, 0.470

24
C8H13NO2
H 1.572 -2.385 -0.917
C 0.396 -0.612 -1.003
H -1.070 0.327 1.131
H -1.162 2.087 3.022
O -0.975 -0.333 -1.271
H -0.937 2.939 -2.014
C 0.457 0.639 2.661
H 1.008 -0.114 -1.762
C 0.550 -2.112 -1.182
H 0.261 2.230 4.179
H 0.522 1.998 -1.372
H -0.641 -2.243 -2.818
C -1.299 0.933 -1.638
H -2.342 0.980 -1.919
H -0.123 -2.601 -0.469
H 1.881 -0.271 0.576
O -0.387 0.251 3.757
C 0.818 -0.187 0.371
C -0.513 2.008 -1.674
H 1.516 0.514 2.858
H 0.431 -3.460 -2.711
N 0.316 -2.466 -2.575
C -0.272 1.638 3.446
C -0.007 0.243 1.323

**C=CO[C@@H](/C=C/[C@@H]1CO1)[N+](=O)[O-], C7H9NO4**

Vibrational wavenumbers, cm⁻¹: 34, 59, 81, 94, 117, 123, 159, 226, 268, 283, 333, 423, 442, 466, 611, 631, 704, 718, 755, 844, 855, 865, 871, 907, 957, 984, 988, 1000, 1010, 1097, 1151, 1163, 1166, 1200, 1246, 1270, 1278, 1307, 1324, 1365, 1384, 1402, 1437, 1455, 1529, 1635, 1686, 1730, 3084, 3113, 3145, 3179, 3183, 3193, 3211, 3233, 3273
Zero-point energy: 100.4 kcal/mol
Entropy at 298.15 K (vibrations below 60 cm^-1 counted as 60): 459.7 J/(mol K)
Rotational constants (GHz): 1.778, 0.464, 0.408

21
C7H9NO4
H -1.125 0.201 -4.687
O 0.104 0.838 1.220
H 0.052 2.303 2.594
H -0.068 -1.920 -0.643
C 0.312 1.260 2.508
H 1.060 -0.496 3.462
C 0.307 -0.494 0.967
H -1.138 -1.458 -2.815
C -1.214 -0.405 -2.569
H -0.875 1.027 -0.953
C 0.767 0.540 3.529
C -1.216 0.562 -3.671
C -0.194 -0.876 -0.385
H 0.865 1.027 4.485
H -0.865 1.569 -3.484
N 1.815 -0.821 0.983
C -0.748 -0.011 -1.232
O 2.084 -1.993 1.202
O -2.429 0.215 -3.010
O 2.600 0.070 0.749
H -0.093 -1.137 1.752

**C=CO[C@@H](/C=C/[C@H]1CO1)[N+](=O)[O-], C7H9NO4**

Vibrational wavenumbers, cm⁻¹: 32, 56, 81, 86, 121, 128, 161, 218, 260, 306, 324, 424, 440, 463, 551, 620, 707, 732, 748, 838, 859, 866, 868, 907, 958, 973, 988, 991, 1080, 1097, 1148, 1163, 1171, 1209, 1238, 1259, 1277, 1306, 1320, 1361, 1370, 1390, 1444, 1456, 1529, 1632, 1684, 1730, 3103, 3115, 3149, 3164, 3178, 3182, 3213, 3232, 3273
Zero-point energy: 100.3 kcal/mol
Entropy at 298.15 K (vibrations below 60 cm^-1 counted as 60): 460.5 J/(mol K)
Rotational constants (GHz): 1.911, 0.436, 0.396

21
C7H9NO4
H 1.076 3.917 0.135
C 0.855 1.218 -0.342
H 1.414 4.412 -1.604
C -0.366 -0.858 0.186
H -1.201 -3.983 2.319
O -0.127 -2.135 -0.270
O -2.262 0.160 1.118
H -0.170 -4.103 0.132
C 1.447 3.643 -0.844
O 2.625 2.843 -0.840
H -0.044 -0.701 1.215
H -1.330 -2.144 2.234
C 0.219 0.125 -0.762
H 1.341 2.013 -2.313
H 0.994 1.402 0.718
C 1.395 2.236 -1.254
H 0.072 -0.088 -1.814
N -1.887 -0.599 0.239
O -2.579 -1.124 -0.608
C -0.449 -3.162 0.579
C -1.021 -3.071 1.775

**C=CO[C@@H](/C=C\[C@H]1CO1)[N+](=O)[O-], C7H9NO4**

Vibrational wavenumbers, cm⁻¹: 45, 50, 84, 93, 136, 155, 162, 214, 302, 326, 358, 366, 467, 532, 618, 683, 701, 718, 749, 783, 816, 862, 891, 906, 939, 972, 986, 1004, 1055, 1087, 1110, 1131, 1176, 1183, 1233, 1264, 1291, 1324, 1354, 1361, 1386, 1430, 1450, 1462, 1525, 1629, 1685, 1724, 3121, 3136, 3159, 3164, 3177, 3188, 3227, 3230, 3272
Zero-point energy: 100.7 kcal/mol
Entropy at 298.15 K (vibrations below 60 cm^-1 counted as 60): 451.9 J/(mol K)
Rotational constants (GHz): 1.462, 0.663, 0.631

21
C7H9NO4
H 3.148 -1.676 1.427
C 2.294 -1.018 1.400
O -0.270 1.889 -1.147
C -0.939 -0.396 -1.948
C -1.699 1.948 -1.169
H 0.511 0.408 0.218
H -1.424 -0.918 -2.765
H -2.177 1.501 -0.308
H -0.492 -2.225 -1.036
O 1.414 -1.443 0.440
C 0.300 -0.656 0.236
H 1.311 0.693 2.209
H -0.853 1.422 -3.116
C 2.164 0.033 2.205
O -1.423 0.113 1.629
C -0.960 1.077 -2.094
H -2.106 2.880 -1.538
N -0.678 -0.833 1.417
O -0.669 -1.887 2.016
H 2.959 0.235 2.904
C -0.410 -1.147 -0.980